**Computed bond lengths and angles (isolated molecules, atoms numbered as in the SMILES, hydrogens last)**

CN(C)[C@@H](O)c1cncnc1N(C(=O)[C@H]1COCSC1)C(F)(F)F:

bond: length (Å)
C1-N2: 1.457
N2-C3: 1.452
N2-C4: 1.439
C4-O5: 1.427
C4-C6: 1.510
C6:C7: 1.392
C7:N8: 1.335
N8:C9: 1.330
C9:N10: 1.333
N10:C11: 1.323
C11-N12: 1.435
N12-C13: 1.398
C13=O14: 1.210
C13-C15: 1.512
C15-C16: 1.530
C16-O17: 1.415
O17-C18: 1.400
C18-S19: 1.810
S19-C20: 1.805
N12-C21: 1.411
C21-F22: 1.327
C21-F23: 1.340
C21-F24: 1.334
C11:C6: 1.389
C20-C15: 1.533

angle: value (degrees)
C1-N2-C3: 111.1
C1-N2-C4: 114.0
C3-N2-C4: 111.6
N2-C4-O5: 114.8
N2-C4-C6: 112.0
O5-C4-C6: 106.2
C4-C6-C7: 122.5
C4-C6-C11: 122.5
C7-C6-C11: 114.9
C6-C7-N8: 122.9
C7-N8-C9: 116.0
N8-C9-N10: 126.6
C9-N10-C11: 115.8
N10-C11-N12: 116.0

O=C(CS)O/N=C/c1ccccc1:

bond: length (Å)
O1=C2: 1.195
C2-C3: 1.505
C3-S4: 1.814
C2-O5: 1.372
O5-N6: 1.409
N6=C7: 1.278
C7-C8: 1.462
C8:C9: 1.395
C9:C10: 1.391
C10:C11: 1.389
C11:C12: 1.395
C12:C13: 1.385
C13:C8: 1.399

angle: value (degrees)
O1-C2-C3: 124.6
O1-C2-O5: 117.3
C3-C2-O5: 118.1
C2-C3-S4: 111.9
C2-O5-N6: 113.9
O5-N6-C7: 109.2
N6-C7-C8: 120.7
C7-C8-C9: 118.5
C7-C8-C13: 122.0
C9-C8-C13: 119.5
C8-C9-C10: 120.4
C9-C10-C11: 119.9
C10-C11-C12: 120.0
C11-C12-C13: 120.3

CS(=O)(=O)CC(=O)C(=O)CCC(=O)O:

bond: length (Å)
C1-S2: 1.762
S2=O3: 1.430
S2=O4: 1.438
S2-C5: 1.801
C5-C6: 1.513
C6=O7: 1.205
C6-C8: 1.531
C8=O9: 1.211
C8-C10: 1.498
C10-C11: 1.513
C11-C12: 1.504
C12=O13: 1.203
C12-O14: 1.346

angle: value (degrees)
C1-S2-O3: 108.2
C1-S2-O4: 108.4
C1-S2-C5: 105.0
O3-S2-O4: 120.2
O3-S2-C5: 107.7
O4-S2-C5: 106.4
S2-C5-C6: 109.5
C5-C6-O7: 122.8
C5-C6-C8: 116.1
O7-C6-C8: 121.1
C6-C8-O9: 118.7
C6-C8-C10: 116.7
O9-C8-C10: 124.6
C8-C10-C11: 112.0

CCO[C@@H]1C[C@@](NC2(Cl)CCC2)(OC/C=N\O)C[C@H]1B(O)O:

bond: length (Å)
C1-C2: 1.510
C2-O3: 1.413
O3-C4: 1.426
C4-C5: 1.538
C5-C6: 1.548
C6-N7: 1.457
N7-C8: 1.396
C8-Cl9: 1.873
C8-C10: 1.535
C10-C11: 1.546
C11-C12: 1.547
C6-O13: 1.430
O13-C14: 1.418
C14-C15: 1.494
C15=N16: 1.274
N16-O17: 1.405
C6-C18: 1.528
C18-C19: 1.534
C19-B20: 1.579
B20-O21: 1.371
B20-O22: 1.367
C19-C4: 1.524
C12-C8: 1.544

angle: value (degrees)
C1-C2-O3: 108.1
C2-O3-C4: 113.1
O3-C4-C5: 110.9
O3-C4-C19: 107.2
C5-C4-C19: 104.6
C4-C5-C6: 105.7
C5-C6-N7: 116.7
C5-C6-O13: 111.6
C5-C6-C18: 104.5
N7-C6-O13: 107.4
N7-C6-C18: 112.6
O13-C6-C18: 103.1
C6-N7-C8: 125.7
N7-C8-Cl9: 113.6

CCO[C@@H]1C[C@](NC2(Cl)CCC2)(OC/C=N/O)C[C@@H]1B(O)O:

bond: length (Å)
C1-C2: 1.517
C2-O3: 1.422
O3-C4: 1.432
C4-C5: 1.542
C5-C6: 1.534
C6-N7: 1.452
N7-C8: 1.410
C8-Cl9: 1.861
C8-C10: 1.538
C10-C11: 1.545
C11-C12: 1.545
C6-O13: 1.424
O13-C14: 1.415
C14-C15: 1.498
C15=N16: 1.274
N16-O17: 1.404
C6-C18: 1.524
C18-C19: 1.536
C19-B20: 1.584
B20-O21: 1.356
B20-O22: 1.367
C19-C4: 1.541
C12-C8: 1.546

angle: value (degrees)
C1-C2-O3: 113.1
C2-O3-C4: 114.3
O3-C4-C5: 110.6
O3-C4-C19: 110.3
C5-C4-C19: 106.1
C4-C5-C6: 106.0
C5-C6-N7: 107.7
C5-C6-O13: 113.2
C5-C6-C18: 102.4
N7-C6-O13: 114.4
N7-C6-C18: 111.1
O13-C6-C18: 107.4
C6-N7-C8: 124.6
N7-C8-Cl9: 114.7

c1ccc2nc(CN[C@@H]3CCOC3)cnc2c1:

bond: length (Å)
C1:C2: 1.413
C2:C3: 1.372
C3:C4: 1.412
C4:N5: 1.366
N5:C6: 1.310
C6-C7: 1.506
C7-N8: 1.453
N8-C9: 1.459
C9-C10: 1.545
C10-C11: 1.542
C11-O12: 1.425
O12-C13: 1.420
C6:C14: 1.427
C14:N15: 1.308
N15:C16: 1.366
C16:C17: 1.412
C17:C1: 1.372
C16:C4: 1.413
C13-C9: 1.520

angle: value (degrees)
C2-C1-C17: 120.5
C1-C2-C3: 120.6
C2-C3-C4: 119.9
C3-C4-N5: 119.1
C3-C4-C16: 119.5
N5-C4-C16: 121.3
C4-N5-C6: 116.6
N5-C6-C7: 118.2
N5-C6-C14: 121.8
C7-C6-C14: 120.0
C6-C7-N8: 110.9
C7-N8-C9: 114.5
N8-C9-C10: 115.0
N8-C9-C13: 108.6